Calculated conformers (gas phase, atoms numbered as in the SMILES, hydrogens last, ±0.4 kJ/mol)

CN(C)C/C=C\c1cccc(C(C)(C)C)c1

{"conformer": "1", "shape": "C1-N2-C4-C5 59°; N2-C4-C5-C6 95°; C5-C6-C7-C8 144°; C10-C11-C12-C13 58°", "relative_energy_kj_per_mol": 0.00}
{"conformer": "2", "shape": "C1-N2-C4-C5 -171°; N2-C4-C5-C6 -141°; C5-C6-C7-C8 143°; C10-C11-C12-C13 -1°", "relative_energy_kj_per_mol": 1.51}
{"conformer": "3", "shape": "C1-N2-C4-C5 61°; N2-C4-C5-C6 91°; C5-C6-C7-C8 -33°; C10-C11-C12-C13 -1°", "relative_energy_kj_per_mol": 2.74}
{"conformer": "4", "shape": "C1-N2-C4-C5 170°; N2-C4-C5-C6 141°; C5-C6-C7-C8 39°; C10-C11-C12-C13 179°", "relative_energy_kj_per_mol": 3.11}
{"conformer": "5", "shape": "C1-N2-C4-C5 68°; N2-C4-C5-C6 -138°; C5-C6-C7-C8 -41°; C10-C11-C12-C13 1°", "relative_energy_kj_per_mol": 3.33}

CN(C)C/C=C\c1cccc(CN)c1

{"conformer": "1", "shape": "C1-N2-C4-C5 -68°; N2-C4-C5-C6 142°; C5-C6-C7-C8 -144°; C10-C11-C12-N13 100°; C11-C12-N13-H30 -56°", "relative_energy_kj_per_mol": 0.00}
{"conformer": "2", "shape": "C1-N2-C4-C5 -170°; N2-C4-C5-C6 -143°; C5-C6-C7-C8 144°; C10-C11-C12-N13 84°; C11-C12-N13-H30 58°", "relative_energy_kj_per_mol": 0.23}
{"conformer": "3", "shape": "C1-N2-C4-C5 -67°; N2-C4-C5-C6 140°; C5-C6-C7-C8 40°; C10-C11-C12-N13 38°; C11-C12-N13-H30 66°", "relative_energy_kj_per_mol": 0.56}
{"conformer": "4", "shape": "C1-N2-C4-C5 -170°; N2-C4-C5-C6 -138°; C5-C6-C7-C8 142°; C10-C11-C12-N13 -42°; C11-C12-N13-H30 -65°", "relative_energy_kj_per_mol": 0.71}
{"conformer": "5", "shape": "C1-N2-C4-C5 -68°; N2-C4-C5-C6 132°; C5-C6-C7-C8 131°; C10-C11-C12-N13 -96°; C11-C12-N13-H30 -59°", "relative_energy_kj_per_mol": 3.20}

CN(C)C/C=C\c1cccc(CO)c1

{"conformer": "1", "shape": "C1-N2-C4-C5 170°; N2-C4-C5-C6 144°; C5-C6-C7-C8 -146°; C10-C11-C12-O13 -49°; C11-C12-O13-H30 -54°", "relative_energy_kj_per_mol": 0.00}
{"conformer": "2", "shape": "C1-N2-C4-C5 -69°; N2-C4-C5-C6 143°; C5-C6-C7-C8 36°; C10-C11-C12-O13 -51°; C11-C12-O13-H30 -54°", "relative_energy_kj_per_mol": 0.31}
{"conformer": "3", "shape": "C1-N2-C4-C5 -67°; N2-C4-C5-C6 143°; C5-C6-C7-C8 38°; C10-C11-C12-O13 131°; C11-C12-O13-H30 -54°", "relative_energy_kj_per_mol": 0.39}
{"conformer": "4", "shape": "C1-N2-C4-C5 -176°; N2-C4-C5-C6 92°; C5-C6-C7-C8 146°; C10-C11-C12-O13 1°; C11-C12-O13-H30 179°", "relative_energy_kj_per_mol": 2.41}
{"conformer": "5", "shape": "C1-N2-C4-C5 169°; N2-C4-C5-C6 144°; C5-C6-C7-C8 -145°; C10-C11-C12-O13 164°; C11-C12-O13-H30 174°", "relative_energy_kj_per_mol": 3.15}

CN(C)C/C=C/c1cccc(F)c1

{"conformer": "1", "shape": "C1-N2-C4-C5 171°; N2-C4-C5-C6 126°; C5-C6-C7-C8 -13°", "relative_energy_kj_per_mol": 0.00}
{"conformer": "2", "shape": "C1-N2-C4-C5 -163°; N2-C4-C5-C6 15°; C5-C6-C7-C8 -169°", "relative_energy_kj_per_mol": 2.72}
{"conformer": "3", "shape": "C1-N2-C4-C5 -163°; N2-C4-C5-C6 15°; C5-C6-C7-C8 14°", "relative_energy_kj_per_mol": 3.40}
{"conformer": "4", "shape": "C1-N2-C4-C5 -60°; N2-C4-C5-C6 115°; C5-C6-C7-C8 -172°", "relative_energy_kj_per_mol": 5.82}
{"conformer": "5", "shape": "C1-N2-C4-C5 -177°; N2-C4-C5-C6 102°; C5-C6-C7-C8 165°", "relative_energy_kj_per_mol": 7.59}

CN(C)C/C=C\c1cccc(F)c1

{"conformer": "1", "shape": "C1-N2-C4-C5 -61°; N2-C4-C5-C6 -90°; C5-C6-C7-C8 -148°", "relative_energy_kj_per_mol": 0.00}
{"conformer": "2", "shape": "C1-N2-C4-C5 61°; N2-C4-C5-C6 91°; C5-C6-C7-C8 -34°", "relative_energy_kj_per_mol": 1.38}
{"conformer": "3", "shape": "C1-N2-C4-C5 -69°; N2-C4-C5-C6 143°; C5-C6-C7-C8 -144°", "relative_energy_kj_per_mol": 2.26}
{"conformer": "4", "shape": "C1-N2-C4-C5 62°; N2-C4-C5-C6 107°; C5-C6-C7-C8 53°", "relative_energy_kj_per_mol": 10.65}
{"conformer": "5", "shape": "C1-N2-C4-C5 -63°; N2-C4-C5-C6 -108°; C5-C6-C7-C8 130°", "relative_energy_kj_per_mol": 10.79}

CN(C)C/C=C/c1cccc(O)c1

{"conformer": "1", "shape": "C1-N2-C4-C5 -67°; N2-C4-C5-C6 126°; C5-C6-C7-C8 169°; C10-C11-O12-H27 179°", "relative_energy_kj_per_mol": 0.00}
{"conformer": "2", "shape": "C1-N2-C4-C5 -171°; N2-C4-C5-C6 -126°; C5-C6-C7-C8 -179°; C10-C11-O12-H27 -2°", "relative_energy_kj_per_mol": 0.49}
{"conformer": "3", "shape": "C1-N2-C4-C5 171°; N2-C4-C5-C6 126°; C5-C6-C7-C8 -10°; C10-C11-O12-H27 1°", "relative_energy_kj_per_mol": 0.50}
{"conformer": "4", "shape": "C1-N2-C4-C5 -67°; N2-C4-C5-C6 126°; C5-C6-C7-C8 7°; C10-C11-O12-H27 -2°", "relative_energy_kj_per_mol": 0.57}
{"conformer": "5", "shape": "C1-N2-C4-C5 -75°; N2-C4-C5-C6 -15°; C5-C6-C7-C8 170°; C10-C11-O12-H27 0°", "relative_energy_kj_per_mol": 4.14}